Reaction energies (calculated, isolated molecules, 298.15 K, ±0.6 kcal/mol)

{"reaction": "CC(C)(C)C(O)CCF + ClCl → CC(C)(CCl)C(O)CCF + Cl", "type": "chlorination of a saturated carbon", "delta_h_kcal_per_mol": -28.8, "delta_g_kcal_per_mol": -27.8, "log10_k": 20.4}
{"reaction": "CC(C)(C)C(O)CCF + ClCl → CC(C)(C)C(O)CC(F)Cl + Cl", "type": "chlorination of a saturated carbon", "delta_h_kcal_per_mol": -31.9, "delta_g_kcal_per_mol": -31.0, "log10_k": 22.7}
{"reaction": "CC(C)(C)C(O)CCF + C → CC(O)C(C)(C)C + CCF", "type": "exchange of groups with methane", "delta_h_kcal_per_mol": 3.0, "delta_g_kcal_per_mol": 0.7, "log10_k": -0.5}
{"reaction": "CC(C)(C)C(O)CCF + C → CC(C)(C)C + OCCCF", "type": "exchange of groups with methane", "delta_h_kcal_per_mol": 4.9, "delta_g_kcal_per_mol": 3.8, "log10_k": -2.8}